## Electron affinities of radicals (calculated, gas phase, 298.15 K, ±0.5 kcal/mol)

radical: anion; electron affinity (kcal/mol)
CC([O])c1ccco1: CC([O-])c1ccco1; 52.0
[C]#CC1CCCC1C=C: [C-]#CC1CCCC1C=C; 70.1
CC#CC(O)CB([O])O: CC#CC(O)CB([O-])O; 82.1
CC([CH]C(N)=O)N(C)C: CC([CH-]C(N)=O)N(C)C; 38.1
CC(CC([NH])=O)N(C)C: CC(CC([NH-])=O)N(C)C; 66.8
[O]OCC(O)CC1CC1: [O-]OCC(O)CC1CC1; 47.4
[O]C(COO)CC1CC1: [O-]C(COO)CC1CC1; 67.5
[O]C(=O)c1cocc1O: O=C([O-])c1cocc1O; 98.6
[O]c1cocc1C(=O)O: O=C(O)c1cocc1[O-]; 69.8
[NH]S(=O)(=O)CF: [NH-]S(=O)(=O)CF; 83.9
NS(=O)(=O)[CH]F: NS(=O)(=O)[CH-]F; 47.9
CC(C)[O]: CC(C)[O-]; 42.9
[CH2]C(=O)NCO: [CH2-]C(=O)NCO; 43.8
CC(=O)[N]CO: CC(=O)[N-]CO; 68.6
CC(=O)NC[O]: CC(=O)NC[O-]; 58.5
[NH]c1cnccc1S: [NH-]c1cnccc1S; 49.9
Nc1cnccc1[S]: Nc1cnccc1[S-]; 62.4
CO[CH]C(=O)N=[N+]=[N-]: CO[CH-]C(=O)N=[N+]=[N-]; 44.0